**Electron affinities of radicals (calculated, isolated molecules, 298.15 K, machine-learned potential, ±0.4 kcal/mol)**

{"radical": "O=C1[CH]CC(=O)O1", "anion": "O=C1[CH-]CC(=O)O1", "electron_affinity_kcal_per_mol": 58.3}